# Proton affinities, computed (gas phase, 298.15 K, ±0.03 eV)

## CN1CCOC(N(C)C)C1

| ion formed | atom | proton affinity (eV) |
| --- | --- | --- |
| CN1CCOC([NH+](C)C)C1 | N | 10.088 |
| CN(C)C1C[NH+](C)CCO1 | N | 9.999 |

## C#Cc1cccc(C(=O)NCC(C)=O)c1

| ion formed | atom | proton affinity (eV) |
| --- | --- | --- |
| C#Cc1cccc(C(=[OH+])NCC(C)=O)c1 | O | 9.423 |

## NC(=O)c1ncn(C(C(N)=O)C(O)B(O)OB(O)O)n1

| ion formed | atom | proton affinity (eV) |
| --- | --- | --- |
| NC(=O)c1nn(C(C(N)=O)C(O)B(O)OB(O)O)c[nH+]1 | N | 9.746 |
| NC(=O)C(C(O)B(O)OB(O)O)n1cnc(C(N)=[OH+])n1 | O | 9.435 |
| NC(=O)c1ncn(C(C(N)=O)C(O)B(O)OB(O)O)[nH+]1 | N | 9.350 |
| NC(=O)c1ncn(C(C(N)=[OH+])C(O)B(O)OB(O)O)n1 | O | 9.144 |

## FC(F)(F)CSCCc1ccccc1

| ion formed | atom | proton affinity (eV) |
| --- | --- | --- |
| FC(F)(F)C[SH+]CCc1ccccc1 | S | 8.535 |

## CS(=O)(=O)CC(=O)OCCc1ccccc1

| ion formed | atom | proton affinity (eV) |
| --- | --- | --- |
| CS(=O)(=O)CC(=[OH+])OCCc1ccccc1 | O | 8.879 |
| CS(=O)(=[OH+])CC(=O)OCCc1ccccc1 | O | 8.678 |

## NC1C=CNC=C1

| ion formed | atom | proton affinity (eV) |
| --- | --- | --- |
| [NH3+]C1C=CNC=C1 | N | 9.999 |
| NC1C=C[NH2+]C=C1 | N | 8.893 |

## CC(CCN(C)C)Cc1ccccc1

| ion formed | atom | proton affinity (eV) |
| --- | --- | --- |
| CC(CC[NH+](C)C)Cc1ccccc1 | N | 10.426 |

## CCCNS(=O)(=O)c1cccc(C2CC2)c1

| ion formed | atom | proton affinity (eV) |
| --- | --- | --- |
| CCCNS(=O)(=[OH+])c1cccc(C2CC2)c1 | O | 8.815 |

## O=CC1CC(=O)N(C=O)C1

| ion formed | atom | proton affinity (eV) |
| --- | --- | --- |
| O=CC1CC(=O)N(C=[OH+])C1 | O | 8.772 |
| O=CC1CC(=[OH+])N(C=O)C1 | O | 8.769 |
| O=CN1CC(C=[OH+])CC1=O | O | 7.742 |

## CCCCCCCN

| ion formed | atom | proton affinity (eV) |
| --- | --- | --- |
| CCCCCCC[NH3+] | N | 9.571 |

## C#Cc1nc(C=O)c[nH]1

| ion formed | atom | proton affinity (eV) |
| --- | --- | --- |
| C#Cc1[nH]cc(C=O)[nH+]1 | N | 9.521 |
| C#Cc1nc(C=[OH+])c[nH]1 | O | 9.025 |